Effects of one substituent (calculated, isolated molecules, 298.15 K, ±1.9 kJ/mol)

Bond dissociation enthalpy

{"substituent": "chloro", "molecule": "CC(CS)CCl", "product": "C[C](CS)CCl + [H]", "bond_dissociation_enthalpy_kj_per_mol": 397}
{"substituent": "hydroxy", "molecule": "CC(CO)CS", "product": "C[C](CO)CS + [H]", "bond_dissociation_enthalpy_kj_per_mol": 398}
{"substituent": "methylthio", "molecule": "CSCC(C)CS", "product": "CSC[C](C)CS + [H]", "bond_dissociation_enthalpy_kj_per_mol": 398}
{"substituent": "aminomethyl", "molecule": "CC(CS)CCN", "product": "C[C](CS)CCN + [H]", "bond_dissociation_enthalpy_kj_per_mol": 398}
{"substituent": "methyl", "molecule": "CCC(C)CS", "product": "CC[C](C)CS + [H]", "bond_dissociation_enthalpy_kj_per_mol": 398}
{"substituent": "benzyl", "molecule": "CC(CS)CCc1ccccc1", "product": "C[C](CS)CCc1ccccc1 + [H]", "bond_dissociation_enthalpy_kj_per_mol": 399}
{"substituent": "vinyl", "molecule": "C=CCC(C)CS", "product": "C=CC[C](C)CS + [H]", "bond_dissociation_enthalpy_kj_per_mol": 400}
{"substituent": "methoxy", "molecule": "COCC(C)CS", "product": "COC[C](C)CS + [H]", "bond_dissociation_enthalpy_kj_per_mol": 402}
{"substituent": "formyl", "molecule": "CC(CS)CC=O", "product": "C[C](CS)CC=O + [H]", "bond_dissociation_enthalpy_kj_per_mol": 404}
{"substituent": "fluoro", "molecule": "CC(CF)CS", "product": "C[C](CF)CS + [H]", "bond_dissociation_enthalpy_kj_per_mol": 404}
{"substituent": "methoxycarbonyl", "molecule": "COC(=O)CC(C)CS", "product": "COC(=O)C[C](C)CS + [H]", "bond_dissociation_enthalpy_kj_per_mol": 404}
{"substituent": "cyano", "molecule": "CC(CS)CC#N", "product": "C[C](CS)CC#N + [H]", "bond_dissociation_enthalpy_kj_per_mol": 405}

{"substituent": "trimethylsilyl", "molecule": "COC(=N)C[Si](C)(C)C", "product": "[CH2]OC(=N)C[Si](C)(C)C + [H]", "bond_dissociation_enthalpy_kj_per_mol": 414}
{"substituent": "benzyl", "molecule": "COC(=N)CCc1ccccc1", "product": "[CH2]OC(=N)CCc1ccccc1 + [H]", "bond_dissociation_enthalpy_kj_per_mol": 415}
{"substituent": "dimethylamino", "molecule": "COC(=N)CN(C)C", "product": "[CH2]OC(=N)CN(C)C + [H]", "bond_dissociation_enthalpy_kj_per_mol": 415}
{"substituent": "phenyl", "molecule": "COC(=N)Cc1ccccc1", "product": "[CH2]OC(=N)Cc1ccccc1 + [H]", "bond_dissociation_enthalpy_kj_per_mol": 415}
{"substituent": "fluoromethyl", "molecule": "COC(=N)CCF", "product": "[CH2]OC(=N)CCF + [H]", "bond_dissociation_enthalpy_kj_per_mol": 415}
{"substituent": "carboxy", "molecule": "COC(=N)CC(=O)O", "product": "[CH2]OC(=N)CC(=O)O + [H]", "bond_dissociation_enthalpy_kj_per_mol": 415}
{"substituent": "hydroxy", "molecule": "COC(=N)CO", "product": "[CH2]OC(=N)CO + [H]", "bond_dissociation_enthalpy_kj_per_mol": 416}
{"substituent": "acetamido", "molecule": "COC(=N)CNC(C)=O", "product": "[CH2]OC(=N)CNC(C)=O + [H]", "bond_dissociation_enthalpy_kj_per_mol": 416}
{"substituent": "bromo", "molecule": "COC(=N)CBr", "product": "[CH2]OC(=N)CBr + [H]", "bond_dissociation_enthalpy_kj_per_mol": 416}
{"substituent": "chloro", "molecule": "COC(=N)CCl", "product": "[CH2]OC(=N)CCl + [H]", "bond_dissociation_enthalpy_kj_per_mol": 417}
{"substituent": "cyanomethyl", "molecule": "COC(=N)CCC#N", "product": "[CH2]OC(=N)CCC#N + [H]", "bond_dissociation_enthalpy_kj_per_mol": 417}
{"substituent": "difluoromethyl", "molecule": "COC(=N)CC(F)F", "product": "[CH2]OC(=N)CC(F)F + [H]", "bond_dissociation_enthalpy_kj_per_mol": 422}

Proton affinity

{"substituent": "hydroxy", "molecule": "O=C(CS)SCO", "product": "OCSC(=[OH+])CS", "proton_affinity_kj_per_mol": 827}
{"substituent": "fluoromethyl", "molecule": "O=C(CS)SCCF", "product": "[OH+]=C(CS)SCCF", "proton_affinity_kj_per_mol": 841}
{"substituent": "H", "molecule": "CSC(=O)CS", "product": "CSC(=[OH+])CS", "proton_affinity_kj_per_mol": 845}
{"substituent": "2-thienyl", "molecule": "O=C(CS)SCc1cccs1", "product": "[OH+]=C(CS)SCc1cccs1", "proton_affinity_kj_per_mol": 853}
{"substituent": "ethyl", "molecule": "CCCSC(=O)CS", "product": "CCCSC(=[OH+])CS", "proton_affinity_kj_per_mol": 853}
{"substituent": "carboxymethyl", "molecule": "O=C(O)CCSC(=O)CS", "product": "O=C(O)CCSC(=[OH+])CS", "proton_affinity_kj_per_mol": 872}
{"substituent": "methoxymethyl", "molecule": "COCCSC(=O)CS", "product": "COCCSC(=[OH+])CS", "proton_affinity_kj_per_mol": 888}